## Conformers (calculated, isolated molecules, atoms numbered as in the SMILES, hydrogens last, from a machine-learned potential, ±0.4 kJ/mol)

### OB(O)COc1nnc(Oc2nonc2Cl)c2ncnnc12

conformer: shape | relative energy (kJ/mol)
- 1: H23-O1-B2-O3 -176°; O1-B2-O3-H24 -1°; O1-B2-C4-O5 23°; B2-C4-O5-C6 70°; C4-O5-C6-N7 -2° | 0.00
- 2: H23-O1-B2-O3 6°; O1-B2-O3-H24 -2°; O1-B2-C4-O5 29°; B2-C4-O5-C6 57°; C4-O5-C6-N7 0° | 4.04
- 3: H23-O1-B2-O3 -2°; O1-B2-O3-H24 6°; O1-B2-C4-O5 -156°; B2-C4-O5-C6 57°; C4-O5-C6-N7 0° | 4.26
- 4: H23-O1-B2-O3 178°; O1-B2-O3-H24 177°; O1-B2-C4-O5 116°; B2-C4-O5-C6 80°; C4-O5-C6-N7 -8°; hydrogen bond O3-H···N7 1.99 Å | 5.70
- 5: H23-O1-B2-O3 -174°; O1-B2-O3-H24 5°; O1-B2-C4-O5 -152°; B2-C4-O5-C6 56°; C4-O5-C6-N7 2° | 10.42

### OB(O)CS[C@@H]1CCCc2ncnnc2SC1

- 1: H18-O1-B2-O3 180°; O1-B2-O3-H19 -179°; O1-B2-C4-S5 157°; B2-C4-S5-C6 150°; C4-S5-C6-C7 -167° | 0.00
- 2: H18-O1-B2-O3 -15°; O1-B2-O3-H19 -2°; O1-B2-C4-S5 -101°; B2-C4-S5-C6 20°; C4-S5-C6-C7 -165°; hydrogen bond O1-H···N14 2.16 Å | 0.15
- 3: H18-O1-B2-O3 4°; O1-B2-O3-H19 -3°; O1-B2-C4-S5 80°; B2-C4-S5-C6 -78°; C4-S5-C6-C7 -78° | 5.62
- 4: H18-O1-B2-O3 7°; O1-B2-O3-H19 0°; O1-B2-C4-S5 93°; B2-C4-S5-C6 -35°; C4-S5-C6-C7 -147° | 11.90
- 5: H18-O1-B2-O3 3°; O1-B2-O3-H19 -2°; O1-B2-C4-S5 7°; B2-C4-S5-C6 83°; C4-S5-C6-C7 69° | 32.96

### OB(O)CSc1nnno1

- 1: H11-O1-B2-O3 -176°; O1-B2-O3-H12 180°; O1-B2-C4-S5 -157°; B2-C4-S5-C6 64°; C4-S5-C6-N7 2° | 0.00
- 2: H11-O1-B2-O3 -4°; O1-B2-O3-H12 6°; O1-B2-C4-S5 -152°; B2-C4-S5-C6 53°; C4-S5-C6-N7 -1° | 0.69
- 3: H11-O1-B2-O3 0°; O1-B2-O3-H12 1°; O1-B2-C4-S5 2°; B2-C4-S5-C6 -179°; C4-S5-C6-N7 88° | 27.26

### OB(O)Cc1ccsc1

- 1: H10-O1-B2-O3 -180°; O1-B2-O3-H11 1°; O1-B2-C4-C5 1°; B2-C4-C5-C6 71° | 0.00
- 2: H10-O1-B2-O3 180°; O1-B2-O3-H11 180°; O1-B2-C4-C5 178°; B2-C4-C5-C6 -71° | 9.50
- 3: H10-O1-B2-O3 -180°; O1-B2-O3-H11 180°; O1-B2-C4-C5 -169°; B2-C4-C5-C6 88° | 9.59
- 4: H10-O1-B2-O3 2°; O1-B2-O3-H11 -2°; O1-B2-C4-C5 101°; B2-C4-C5-C6 70° | 19.57

### OB(O)Cc1cnsc1

- 1: H10-O1-B2-O3 -178°; O1-B2-O3-H11 2°; O1-B2-C4-C5 -87°; B2-C4-C5-C6 -64° | 0.00
- 2: H10-O1-B2-O3 180°; O1-B2-O3-H11 180°; O1-B2-C4-C5 6°; B2-C4-C5-C6 90° | 2.11
- 3: H10-O1-B2-O3 -180°; O1-B2-O3-H11 -180°; O1-B2-C4-C5 -175°; B2-C4-C5-C6 79° | 2.31
- 4: H10-O1-B2-O3 2°; O1-B2-O3-H11 -2°; O1-B2-C4-C5 95°; B2-C4-C5-C6 81° | 8.84
- 5: H10-O1-B2-O3 1°; O1-B2-O3-H11 1°; O1-B2-C4-C5 20°; B2-C4-C5-C6 87° | 10.62

### OB(O)Cc1ncns1

- 1: H10-O1-B2-O3 179°; O1-B2-O3-H11 180°; O1-B2-C4-C5 159°; B2-C4-C5-N6 37°; hydrogen bond O3-H···N6 1.97 Å | 0.00
- 2: H10-O1-B2-O3 -1°; O1-B2-O3-H11 -1°; O1-B2-C4-C5 -24°; B2-C4-C5-N6 -77° | 18.48
- 3: H10-O1-B2-O3 0°; O1-B2-O3-H11 2°; O1-B2-C4-C5 -152°; B2-C4-C5-N6 70° | 18.57